Computed forces (eV/Å, ±0.009) and positions (Å), distorted molecules. Atoms in the order of the SMILES, hydrogens last

N#CC(=N)C[SiH3]:

Energy above the relaxed shape: 1.013 eV

| atom | Fx (eV/Å) | Fy (eV/Å) | Fz (eV/Å) | x (Å) | y (Å) | z (Å) |
| --- | --- | --- | --- | --- | --- | --- |
| N1 | -0.011 | 0.076 | -0.026 | 1.064 | 2.756 | -0.311 |
| C2 | 0.004 | -0.086 | 0.034 | 1.063 | 1.606 | -0.179 |
| C3 | -0.103 | 0.128 | 0.136 | 1.074 | 0.158 | -0.004 |
| N4 | -0.104 | -0.036 | -0.103 | 1.951 | -0.422 | 0.718 |
| C5 | 0.792 | 0.255 | -1.165 | -0.017 | -0.596 | -0.684 |
| Si6 | 0.977 | -2.368 | 5.187 | -1.686 | -0.374 | -0.001 |
| H7 | 0.006 | 0.000 | -0.024 | 2.597 | 0.252 | 1.124 |
| H8 | -0.245 | -0.003 | 0.070 | 0.283 | -1.640 | -0.752 |
| H9 | 0.623 | -0.019 | -0.411 | -0.179 | -0.202 | -1.688 |
| H10 | -0.408 | 1.080 | -2.285 | -1.469 | -1.105 | 1.594 |
| H11 | -1.097 | -0.582 | -1.162 | -2.678 | -1.226 | -0.496 |
| H12 | -0.431 | 1.553 | -0.253 | -2.042 | 0.916 | 0.415 |

CC(C)/C=C\CO:

Energy above the relaxed shape: 0.281 eV

| atom | Fx (eV/Å) | Fy (eV/Å) | Fz (eV/Å) | x (Å) | y (Å) | z (Å) |
| --- | --- | --- | --- | --- | --- | --- |
| C1 | 0.225 | -0.314 | -1.196 | 1.776 | 0.587 | 0.953 |
| C2 | -0.230 | -1.485 | 0.287 | 0.372 | 0.744 | 0.360 |
| C3 | 1.813 | -0.803 | -1.146 | 0.035 | 2.186 | 0.087 |
| C4 | -0.422 | 0.195 | 0.545 | 0.251 | -0.104 | -0.887 |
| C5 | -0.423 | -0.709 | 0.266 | -0.617 | -1.083 | -1.152 |
| C6 | -1.419 | -0.872 | -1.302 | -1.663 | -1.635 | -0.211 |
| O7 | -0.845 | 1.296 | -0.532 | -1.467 | -3.069 | 0.038 |
| H8 | 0.203 | 0.242 | 0.493 | 1.858 | 1.180 | 1.843 |
| H9 | -0.073 | 0.560 | -0.058 | 2.002 | -0.472 | 1.173 |
| H10 | -0.332 | -0.277 | 0.649 | 2.510 | 0.957 | 0.197 |
| H11 | 0.081 | 0.206 | 0.063 | -0.344 | 0.332 | 1.080 |
| H12 | 0.110 | 0.908 | 1.066 | 0.141 | 2.754 | 0.964 |
| H13 | -1.537 | 0.340 | -0.589 | -0.933 | 2.252 | -0.297 |
| H14 | -0.398 | 0.229 | 0.340 | 0.754 | 2.530 | -0.680 |
| H15 | 0.678 | 0.294 | -0.653 | 0.936 | 0.134 | -1.661 |
| H16 | 0.013 | 0.315 | 0.400 | -0.563 | -1.613 | -2.112 |
| H17 | 1.773 | -0.301 | 0.860 | -2.710 | -1.548 | -0.712 |
| H18 | 0.100 | 0.254 | 0.291 | -1.724 | -1.116 | 0.731 |
| H19 | 0.683 | -0.081 | 0.214 | -0.569 | -3.164 | 0.322 |

NCSC(=O)CS:

Energy above the relaxed shape: 0.313 eV

| atom | Fx (eV/Å) | Fy (eV/Å) | Fz (eV/Å) | x (Å) | y (Å) | z (Å) |
| --- | --- | --- | --- | --- | --- | --- |
| N1 | -2.215 | 0.349 | 0.401 | 0.435 | 2.404 | -0.325 |
| C2 | 0.243 | 0.631 | -1.713 | 1.218 | 1.386 | -0.927 |
| S3 | 0.027 | -0.096 | 0.173 | 0.372 | -0.170 | -1.382 |
| C4 | -0.335 | -0.250 | -1.358 | 0.090 | -0.763 | 0.265 |
| O5 | 0.161 | 0.195 | 0.873 | 0.458 | -0.176 | 1.240 |
| C6 | 1.132 | -0.428 | 4.135 | -0.687 | -2.056 | 0.270 |
| S7 | -0.151 | 0.200 | -0.038 | -2.352 | -1.813 | 0.948 |
| H8 | 1.525 | -0.589 | 1.103 | -0.401 | 2.677 | -0.922 |
| H9 | 0.384 | 0.512 | -1.204 | 0.074 | 2.059 | 0.595 |
| H10 | 0.457 | -0.307 | 0.318 | 2.033 | 1.147 | -0.278 |
| H11 | -0.322 | -0.379 | 0.960 | 1.629 | 1.754 | -1.908 |
| H12 | -0.796 | 1.128 | -1.658 | -0.145 | -2.771 | 1.022 |
| H13 | -0.107 | -0.897 | -1.896 | -0.792 | -2.476 | -0.667 |
| H14 | -0.005 | -0.069 | -0.098 | -1.942 | -1.240 | 2.090 |